# Calculated bond dissociation enthalpy by substituent (gas phase, 298.15 K, machine-learned potential, ±0.6 kcal/mol)

{"substituent": "carbamoyl", "molecule": "COC(=O)c1cccc(C(N)=O)c1", "product": "COC(=O)c1[c]c(C(N)=O)ccc1 + [H]", "bond_dissociation_enthalpy_kcal_per_mol": 111.9}
{"substituent": "dimethylamino", "molecule": "COC(=O)c1cccc(N(C)C)c1", "product": "COC(=O)c1[c]c(N(C)C)ccc1 + [H]", "bond_dissociation_enthalpy_kcal_per_mol": 112.4}
{"substituent": "isopropyl", "molecule": "COC(=O)c1cccc(C(C)C)c1", "product": "COC(=O)c1[c]c(C(C)C)ccc1 + [H]", "bond_dissociation_enthalpy_kcal_per_mol": 113.0}
{"substituent": "acetyl", "molecule": "COC(=O)c1cccc(C(C)=O)c1", "product": "COC(=O)c1[c]c(C(C)=O)ccc1 + [H]", "bond_dissociation_enthalpy_kcal_per_mol": 113.0}
{"substituent": "cyclopropyl", "molecule": "COC(=O)c1cccc(C2CC2)c1", "product": "COC(=O)c1[c]c(C2CC2)ccc1 + [H]", "bond_dissociation_enthalpy_kcal_per_mol": 113.1}
{"substituent": "phenyl", "molecule": "COC(=O)c1cccc(-c2ccccc2)c1", "product": "COC(=O)c1[c]c(-c2ccccc2)ccc1 + [H]", "bond_dissociation_enthalpy_kcal_per_mol": 113.5}
{"substituent": "ethyl", "molecule": "CCc1cccc(C(=O)OC)c1", "product": "CCc1[c]c(C(=O)OC)ccc1 + [H]", "bond_dissociation_enthalpy_kcal_per_mol": 113.5}
{"substituent": "methyl", "molecule": "COC(=O)c1cccc(C)c1", "product": "COC(=O)c1[c]c(C)ccc1 + [H]", "bond_dissociation_enthalpy_kcal_per_mol": 113.6}
{"substituent": "mercapto", "molecule": "COC(=O)c1cccc(S)c1", "product": "COC(=O)c1[c]c(S)ccc1 + [H]", "bond_dissociation_enthalpy_kcal_per_mol": 113.9}
{"substituent": "methoxy", "molecule": "COC(=O)c1cccc(OC)c1", "product": "COC(=O)c1[c]c(OC)ccc1 + [H]", "bond_dissociation_enthalpy_kcal_per_mol": 113.9}
{"substituent": "acetamido", "molecule": "COC(=O)c1cccc(NC(C)=O)c1", "product": "COC(=O)c1[c]c(NC(C)=O)ccc1 + [H]", "bond_dissociation_enthalpy_kcal_per_mol": 114.3}
{"substituent": "amino", "molecule": "COC(=O)c1cccc(N)c1", "product": "COC(=O)c1[c]c(N)ccc1 + [H]", "bond_dissociation_enthalpy_kcal_per_mol": 114.4}
{"substituent": "hydroxy", "molecule": "COC(=O)c1cccc(O)c1", "product": "COC(=O)c1[c]c(O)ccc1 + [H]", "bond_dissociation_enthalpy_kcal_per_mol": 114.6}
{"substituent": "methoxycarbonyl", "molecule": "COC(=O)c1cccc(C(=O)OC)c1", "product": "COC(=O)c1[c]c(C(=O)OC)ccc1 + [H]", "bond_dissociation_enthalpy_kcal_per_mol": 114.7}
{"substituent": "acetoxy", "molecule": "COC(=O)c1cccc(OC(C)=O)c1", "product": "COC(=O)c1[c]c(OC(C)=O)ccc1 + [H]", "bond_dissociation_enthalpy_kcal_per_mol": 114.9}
{"substituent": "ethynyl", "molecule": "C#Cc1cccc(C(=O)OC)c1", "product": "C#Cc1[c]c(C(=O)OC)ccc1 + [H]", "bond_dissociation_enthalpy_kcal_per_mol": 115.0}
{"substituent": "bromo", "molecule": "COC(=O)c1cccc(Br)c1", "product": "COC(=O)c1[c]c(Br)ccc1 + [H]", "bond_dissociation_enthalpy_kcal_per_mol": 115.0}
{"substituent": "trifluoromethyl", "molecule": "COC(=O)c1cccc(C(F)(F)F)c1", "product": "COC(=O)c1[c]c(C(F)(F)F)ccc1 + [H]", "bond_dissociation_enthalpy_kcal_per_mol": 115.2}
{"substituent": "methylsulfonyl", "molecule": "COC(=O)c1cccc(S(C)(=O)=O)c1", "product": "COC(=O)c1[c]c(S(C)(=O)=O)ccc1 + [H]", "bond_dissociation_enthalpy_kcal_per_mol": 115.3}
{"substituent": "fluoro", "molecule": "COC(=O)c1cccc(F)c1", "product": "COC(=O)c1[c]c(F)ccc1 + [H]", "bond_dissociation_enthalpy_kcal_per_mol": 116.3}